Bonds broken and formed, computed (isolated molecules, 298.15 K, bond dissociation enthalpies in kJ/mol, ±2 kJ/mol):

CCC=NC(=O)CC#N + BrBr (bromine) -> CCC=NBr + N#CCC(=O)Br; broken N-C in CCC=NC(=O)CC#N 331.8, Br-Br in BrBr (bromine) 192.5; formed N-Br in CCC=NBr 185.1, C-Br in N#CCC(=O)Br 284.9; ΔH 524.3 - 470.0 = 54.3 kJ/mol

CCC=NC(=O)CO + F (hydrogen fluoride) -> CF (fluoromethane) + CC=NC(=O)CO; broken C-C in CCC=NC(=O)CO 330.9, F-H in F (hydrogen fluoride) 570.3; formed C-F in CF (fluoromethane) 461.5, C-H in CC=NC(=O)CO 380.5; ΔH 901.2 - 842.0 = 59.2 kJ/mol

CCC=NC(=O)CSC + F (hydrogen fluoride) -> CF (fluoromethane) + CC=NC(=O)CSC; broken C-C in CCC=NC(=O)CSC 332.4, F-H in F (hydrogen fluoride) 570.3; formed C-F in CF (fluoromethane) 461.5, C-H in CC=NC(=O)CSC 382.0; ΔH 902.7 - 843.5 = 59.2 kJ/mol

COC=NC(C)=O + C (methane) -> CN=COC + CC=O (acetaldehyde); broken N-C in COC=NC(C)=O 355.9, C-H in C (methane) 438.0; formed N-C in CN=COC 340.6, C-H in CC=O (acetaldehyde) 372.9; ΔH 793.9 - 713.5 = 80.4 kJ/mol

CSC=NC(C)=O + F (hydrogen fluoride) -> CC(=O)F + CSC=N; broken C-N in CSC=NC(C)=O 329.1, F-H in F (hydrogen fluoride) 570.3; formed C-F in CC(=O)F 509.2, N-H in CSC=N 372.8; ΔH 899.4 - 882.0 = 17.4 kJ/mol

O=C(CO)N=CCCl + N (ammonia) -> NCl + CC=NC(=O)CO; broken Cl-C in O=C(CO)N=CCCl 293.7, N-H in N (ammonia) 448.6; formed Cl-N in NCl 256.4, C-H in CC=NC(=O)CO 380.5; ΔH 742.3 - 636.9 = 105.4 kJ/mol

C=C(C)CC(=O)N=[N+]=[N-] + CCl (chloromethane) -> C (methane) + C=C(C)C(Cl)C(=O)N=[N+]=[N-]; broken H-C in C=C(C)CC(=O)N=[N+]=[N-] 344.3, C-Cl in CCl (chloromethane) 349.7; formed H-C in C (methane) 438.0, C-Cl in C=C(C)C(Cl)C(=O)N=[N+]=[N-] 260.4; ΔH 694.0 - 698.4 = -4.4 kJ/mol